**Calculated conformers (isolated molecules, atoms numbered as in the SMILES, hydrogens last, ±0.4 kJ/mol)**

**C#C[C@@H](C=C)N/C=C/C(C)=O**

conformer: shape | ΔE (kJ/mol)
1: C2-C3-C4-C5 3°; C2-C3-N6-C7 68°; C3-N6-C7-C8 8°; C7-C8-C9-C10 177° | 0.00
2: C2-C3-C4-C5 122°; C2-C3-N6-C7 154°; C3-N6-C7-C8 10°; C7-C8-C9-C10 180° | 1.53
3: C2-C3-C4-C5 4°; C2-C3-N6-C7 68°; C3-N6-C7-C8 10°; C7-C8-C9-C10 0° | 3.23
4: C2-C3-C4-C5 3°; C2-C3-N6-C7 77°; C3-N6-C7-C8 -157°; C7-C8-C9-C10 -177° | 4.74
5: C2-C3-C4-C5 0°; C2-C3-N6-C7 -63°; C3-N6-C7-C8 155°; C7-C8-C9-C10 0° | 7.06

**c1ccc(CCSCc2ccco2)cc1**

1: C3-C4-C5-C6 77°; C4-C5-C6-S7 65°; C5-C6-S7-C8 -89°; C6-S7-C8-C9 -59°; S7-C8-C9-C10 113° | 0.00
2: C3-C4-C5-C6 92°; C4-C5-C6-S7 -179°; C5-C6-S7-C8 -67°; C6-S7-C8-C9 -52°; S7-C8-C9-C10 -79° | 4.03
3: C3-C4-C5-C6 -84°; C4-C5-C6-S7 -179°; C5-C6-S7-C8 -90°; C6-S7-C8-C9 57°; S7-C8-C9-C10 83° | 5.13
4: C3-C4-C5-C6 81°; C4-C5-C6-S7 64°; C5-C6-S7-C8 90°; C6-S7-C8-C9 -56°; S7-C8-C9-C10 113° | 5.41
5: C3-C4-C5-C6 91°; C4-C5-C6-S7 -180°; C5-C6-S7-C8 180°; C6-S7-C8-C9 -67°; S7-C8-C9-C10 102° | 7.48